Computed conformers (isolated molecules, atoms numbered as in the SMILES, hydrogens last, ±0.1 kcal/mol)

C=CCc1ncccc1Cl:

conformer: shape | relative energy (kcal/mol)
1: C1-C2-C3-C4 120°; C2-C3-C4-N5 93° | 0.00
2: C1-C2-C3-C4 -6°; C2-C3-C4-N5 98° | 0.34
3: C1-C2-C3-C4 127°; C2-C3-C4-N5 8° | 0.85

C=C[C@@H](COC)C[C@@H](C=C)P(C)C:

1: C1-C2-C3-C4 120°; C2-C3-C4-O5 63°; C3-C4-O5-C6 -179°; C2-C3-C7-C8 64°; C3-C7-C8-C9 62° | 0.00
2: C1-C2-C3-C4 120°; C2-C3-C4-O5 63°; C3-C4-O5-C6 -180°; C2-C3-C7-C8 64°; C3-C7-C8-C9 63° | 0.37
3: C1-C2-C3-C4 118°; C2-C3-C4-O5 -175°; C3-C4-O5-C6 -180°; C2-C3-C7-C8 72°; C3-C7-C8-C9 70° | 1.26
4: C1-C2-C3-C4 118°; C2-C3-C4-O5 -179°; C3-C4-O5-C6 77°; C2-C3-C7-C8 68°; C3-C7-C8-C9 68° | 1.41
5: C1-C2-C3-C4 -114°; C2-C3-C4-O5 -168°; C3-C4-O5-C6 -179°; C2-C3-C7-C8 75°; C3-C7-C8-C9 71° | 1.95

CS[C@@H]1C[C@@H]1[Si](C)(C)C:

1: C1-S2-C3-C4 -71°; C4-C5-Si6-C7 -134° | 0.00
2: C1-S2-C3-C4 163°; C4-C5-Si6-C7 -12° | 0.33

COCC(=O)C(=O)Cc1ccc([N+](=O)[O-])cc1:

1: C1-O2-C3-C4 -77°; O2-C3-C4-O5 2°; C3-C4-C6-O7 5°; C4-C6-C8-C9 81°; C6-C8-C9-C10 -99° | 0.00
2: C1-O2-C3-C4 77°; O2-C3-C4-O5 -2°; C3-C4-C6-O7 11°; C4-C6-C8-C9 78°; C6-C8-C9-C10 80° | 0.12
3: C1-O2-C3-C4 -76°; O2-C3-C4-O5 118°; C3-C4-C6-O7 -37°; C4-C6-C8-C9 -64°; C6-C8-C9-C10 109° | 0.18
4: C1-O2-C3-C4 -171°; O2-C3-C4-O5 -130°; C3-C4-C6-O7 42°; C4-C6-C8-C9 68°; C6-C8-C9-C10 78° | 0.96
5: C1-O2-C3-C4 -77°; O2-C3-C4-O5 4°; C3-C4-C6-O7 -4°; C4-C6-C8-C9 -173°; C6-C8-C9-C10 102° | 1.02